# Conformers (computed, isolated molecules, atoms numbered as in the SMILES, hydrogens last, ±0.1 kcal/mol)

## O=C(CN(c1nnn[nH]1)[C@@H]1CCCS1)Nc1cccnn1

conformer  shape                                                                                                                        energy above the lowest (kcal/mol)
1          O1-C2-C3-N4 -90°; C2-C3-N4-C5 92°; C3-N4-C5-N6 147°; C3-N4-C10-C11 145°; O1-C2-N15-C16 10°; hydrogen bond N9-H···O1 2.10 Å   0.00
2          O1-C2-C3-N4 93°; C2-C3-N4-C5 -79°; C3-N4-C5-N6 -158°; C3-N4-C10-C11 76°; O1-C2-N15-C16 -4°; hydrogen bond N9-H···O1 2.02 Å   0.57
3          O1-C2-C3-N4 109°; C2-C3-N4-C5 101°; C3-N4-C5-N6 -27°; C3-N4-C10-C11 53°; O1-C2-N15-C16 -3°; hydrogen bond N15-H···N6 2.13 Å  2.09
4          O1-C2-C3-N4 157°; C2-C3-N4-C5 126°; C3-N4-C5-N6 -34°; C3-N4-C10-C11 49°; O1-C2-N15-C16 -3°                                   2.44
5          O1-C2-C3-N4 31°; C2-C3-N4-C5 73°; C3-N4-C5-N6 2°; C3-N4-C10-C11 -37°; O1-C2-N15-C16 -1°                                      4.08

## O=C(CN1CCC1)c1ccccc1

conformer  shape                                                  energy above the lowest (kcal/mol)
1          O1-C2-C3-N4 110°; C2-C3-N4-C5 -70°; O1-C2-C8-C9 7°     0.00
2          O1-C2-C3-N4 6°; C2-C3-N4-C5 -69°; O1-C2-C8-C9 177°     0.44
3          O1-C2-C3-N4 0°; C2-C3-N4-C5 57°; O1-C2-C8-C9 0°        1.16
4          O1-C2-C3-N4 82°; C2-C3-N4-C5 54°; O1-C2-C8-C9 -172°    2.26
5          O1-C2-C3-N4 109°; C2-C3-N4-C5 -158°; O1-C2-C8-C9 156°  2.70